**Bonds broken and formed, computed (gas phase, 298.15 K, bond dissociation enthalpies in kcal/mol, machine-learned potential, ±0.5 kcal/mol)**

CC(=O)CC(O)CC(C)C + BrBr -> CC(=O)C(Br)C(O)CC(C)C + Br
Broken: C-H in CC(=O)CC(O)CC(C)C 94.1, Br-Br in BrBr 46.0
Formed: C-Br in CC(=O)C(Br)C(O)CC(C)C 61.6, H-Br in Br 87.2
ΔH = 140.1 - 148.8 = -8.7 kcal/mol

CC(=O)CC(O)CNC(C)=O + S -> CC(=O)NCS + CC(=O)CCO
Broken: C-C in CC(=O)CC(O)CNC(C)=O 82.3, S-H in S 90.9
Formed: C-S in CC(=O)NCS 69.1, C-H in CC(=O)CCO 94.6
ΔH = 173.2 - 163.7 = 9.5 kcal/mol

CC(=O)CC(O)COS(C)(=O)=O + [H][H] -> COS(C)(=O)=O + CC(=O)CCO
Broken: C-C in CC(=O)CC(O)COS(C)(=O)=O 88.1, H-H in [H][H] 104.1
Formed: C-H in COS(C)(=O)=O 100.1, C-H in CC(=O)CCO 94.6
ΔH = 192.2 - 194.7 = -2.5 kcal/mol

CC(=O)NCC(O)CC(C)C + CCl -> CCC(C)C + CC(=O)NCC(O)Cl
Broken: C-C in CC(=O)NCC(O)CC(C)C 83.5, C-Cl in CCl 83.6
Formed: C-C in CCC(C)C 89.2, C-Cl in CC(=O)NCC(O)Cl 82.9
ΔH = 167.1 - 172.1 = -5.0 kcal/mol